**Enthalpies of homolysis, calculated (gas phase, 298.15 K, some bonds left out, ±2 kJ/mol)**

C=CC(OC=Cc1ccco1)C1CO1:

| bond | radicals formed | enthalpy of homolysis (kJ/mol) |
| --- | --- | --- |
| C-O | C=C[CH]C1CO1 + [O]C=Cc1ccco1 | 159.1 |
| C-C | C=C[CH]OC=Cc1ccco1 + [CH]1CO1 | 330.5 |
| C-H | C=C[C](OC=Cc1ccco1)C1CO1 + [H] (hydrogen atom) | 349.6 |
| C-C | [CH]=C (vinyl radical) + [CH](OC=Cc1ccco1)C1CO1 | 403.3 |
| C-O | C=CC([O])C1CO1 + [CH]=Cc1ccco1 | 431.0 |
| C-H | C=CC(OC=Cc1ccco1)[C]1CO1 + [H] (hydrogen atom) | 439.0 |
| C-H | C=CC(OC=Cc1ccco1)C1[CH]O1 + [H] (hydrogen atom) | 440.3 |
| C-H | C=CC(OC=[C]c1ccco1)C1CO1 + [H] (hydrogen atom) | 446.6 |
| C-H | C=[C]C(OC=Cc1ccco1)C1CO1 + [H] (hydrogen atom) | 461.1 |
| C-H | C=CC(O[C]=Cc1ccco1)C1CO1 + [H] (hydrogen atom) | 462.1 |
| C-H | [CH]=CC(OC=Cc1ccco1)C1CO1 + [H] (hydrogen atom) | 469.8 |
| C-H | C=CC(OC=Cc1c[c]co1)C1CO1 + [H] (hydrogen atom) | 504.7 |
| C-H | C=CC(OC=Cc1cc[c]o1)C1CO1 + [H] (hydrogen atom) | 505.8 |
| C-H | C=CC(OC=Cc1[c]cco1)C1CO1 + [H] (hydrogen atom) | 507.1 |
| C-C | [CH]=COC(C=C)C1CO1 + [c]1ccco1 | 535.7 |

O=C(Oc1ccccc1)C(=O)[N+](=O)[O-]:

| bond | radicals formed | enthalpy of homolysis (kJ/mol) |
| --- | --- | --- |
| C-N | O=[C]C(=O)Oc1ccccc1 + O=[N+][O-] | 190.7 |
| C-O | O=[C]C(=O)[N+](=O)[O-] + [O]c1ccccc1 (phenoxy radical) | 281.6 |
| C-H | O=C(Oc1c[c]ccc1)C(=O)[N+](=O)[O-] + [H] (hydrogen atom) | 474.5 |
| C-H | O=C(Oc1cc[c]cc1)C(=O)[N+](=O)[O-] + [H] (hydrogen atom) | 475.6 |
| C-H | O=C(Oc1[c]cccc1)C(=O)[N+](=O)[O-] + [H] (hydrogen atom) | 480.8 |

CC(=O)CNC(=S)NB(O)O:

| bond | radicals formed | enthalpy of homolysis (kJ/mol) |
| --- | --- | --- |
| C-N | [CH2]C(C)=O + [NH]C(=S)NB(O)O | 302.5 |
| C-C | C[C]=O (acetyl radical) + [CH2]NC(=S)NB(O)O | 309.4 |
| C-H | CC(=O)[CH]NC(=S)NB(O)O + [H] (hydrogen atom) | 340.8 |
| C-C | [CH3] (methyl radical) + O=[C]CNC(=S)NB(O)O | 353.1 |
| C-N | CC(=O)C[NH] + OB(O)N[C]=S | 384.5 |
| C-H | [CH2]C(=O)CNC(=S)NB(O)O + [H] (hydrogen atom) | 408.7 |
| N-H | CC(=O)C[N]C(=S)NB(O)O + [H] (hydrogen atom) | 411.3 |
| O-H | CC(=O)CNC(=S)NB([O])O + [H] (hydrogen atom) | 425.7 |
| N-H | CC(=O)CNC(=S)[N]B(O)O + [H] (hydrogen atom) | 427.2 |
| C-N | CC(=O)CN[C]=S + [NH]B(O)O | 430.0 |
| B-N | CC(=O)CNC([NH])=S + O[B]O | 501.7 |
| B-O | CC(=O)CNC(=S)N[B]O + [OH] (hydroxyl radical) | 619.3 |

CC(=O)c1cnc(C2CC2)nc1:

| bond | radicals formed | enthalpy of homolysis (kJ/mol) |
| --- | --- | --- |
| C-C | [CH3] (methyl radical) + O=[C]c1cnc(C2CC2)nc1 | 358.2 |
| C-H | [CH2]C(=O)c1cnc(C2CC2)nc1 + [H] (hydrogen atom) | 404.5 |
| C-C | C[C]=O (acetyl radical) + [c]1cnc(C2CC2)nc1 | 415.3 |
| C-H | CC(=O)c1cnc([C]2CC2)nc1 + [H] (hydrogen atom) | 430.1 |
| C-H | CC(=O)c1[c]nc(C2CC2)nc1 + [H] (hydrogen atom) | 439.7 |
| C-H | CC(=O)c1cnc(C2[CH]C2)nc1 + [H] (hydrogen atom) | 456.8 |
| C-C | CC(=O)c1cn[c]nc1 + [CH]1CC1 | 480.6 |

OCCC1CCC=C1S:

| bond | radicals formed | enthalpy of homolysis (kJ/mol) |
| --- | --- | --- |
| C-C | [CH2]CO + SC1=CCC[CH]1 | 315.8 |
| S-H | OCCC1CCC=C1[S] + [H] (hydrogen atom) | 327.8 |
| C-H | OCCC1C[CH]C=C1S + [H] (hydrogen atom) | 345.1 |
| C-H | OCC[C]1CCC=C1S + [H] (hydrogen atom) | 350.0 |
| C-C | [CH2]O + [CH2]C1CCC=C1S | 362.6 |
| C-S | OCCC1[C]=CCC1 + [SH] (sulfanyl radical) | 380.4 |
| C-O | [OH] (hydroxyl radical) + [CH2]CC1CCC=C1S | 394.0 |
| C-H | O[CH]CC1CCC=C1S + [H] (hydrogen atom) | 396.7 |
| C-H | OCCC1[CH]CC=C1S + [H] (hydrogen atom) | 408.4 |
| C-H | OC[CH]C1CCC=C1S + [H] (hydrogen atom) | 414.1 |
| O-H | [O]CCC1CCC=C1S + [H] (hydrogen atom) | 440.4 |
| C-H | OCCC1CC[C]=C1S + [H] (hydrogen atom) | 479.4 |

O=[N+]([O-])c1coc(C(F)(F)F)n1:

| bond | radicals formed | enthalpy of homolysis (kJ/mol) |
| --- | --- | --- |
| C-N | O=[N+][O-] + FC(F)(F)c1n[c]co1 | 302.6 |
| C-C | O=[N+]([O-])c1co[c]n1 + F[C](F)F | 461.7 |
| C-F | O=[N+]([O-])c1coc([C](F)F)n1 + [F] (fluorine atom) | 490.4 |
| C-H | O=[N+]([O-])c1[c]oc(C(F)(F)F)n1 + [H] (hydrogen atom) | 521.4 |